Calculated positions (Å), molecules relaxed and distorted. Atoms in the order of the SMILES, hydrogens last

COC(C#N)(CS(C)(=O)=O)OC

6.040 eV higher:
{"atoms": ["C", "O", "C", "C", "N", "C", "S", "C", "O", "O", "O", "C", "H", "H", "H", "H", "H", "H", "H", "H", "H", "H", "H"],
 "positions": [[-0.994, 2.248, 0.899], [-0.01, 1.508, 0.145], [-0.471, 0.41, -0.516], [-1.506, 0.794, -1.506], [-2.267, 1.15, -2.29], [0.758, -0.458, -1.241], [1.83, -1.209, -0.179], [2.197, -0.237, 1.285], [3.049, -1.111, -1.084], [1.392, -2.378, 0.07], [-1.114, -0.547, 0.636], [-1.667, -1.481, -0.038], [-1.351, 1.55, 1.791], [-0.389, 2.97, 1.324], [-1.858, 2.446, 0.313], [0.365, -0.9, -1.946], [1.205, 0.564, -1.632], [1.42, -0.175, 1.773], [2.982, -0.78, 1.777], [2.521, 0.621, 1.032], [-1.117, -2.293, -0.525], [-2.147, -2.045, 0.851], [-2.385, -1.12, -0.647]]}

Relaxed:
{"atoms": ["C", "O", "C", "C", "N", "C", "S", "C", "O", "O", "O", "C", "H", "H", "H", "H", "H", "H", "H", "H", "H", "H", "H"],
 "positions": [[-0.969, 2.243, 0.959], [0.004, 1.513, 0.209], [-0.487, 0.401, -0.454], [-1.521, 0.825, -1.46], [-2.309, 1.155, -2.24], [0.695, -0.197, -1.222], [1.876, -1.159, -0.274], [2.188, -0.258, 1.206], [3.073, -1.166, -1.061], [1.249, -2.399, 0.079], [-1.058, -0.449, 0.488], [-1.75, -1.586, -0.031], [-1.36, 1.639, 1.773], [-0.446, 3.108, 1.349], [-1.785, 2.569, 0.313], [0.361, -0.904, -1.981], [1.241, 0.608, -1.707], [1.277, -0.222, 1.794], [2.964, -0.828, 1.714], [2.54, 0.736, 0.953], [-1.071, -2.245, -0.57], [-2.136, -2.111, 0.835], [-2.578, -1.274, -0.669]]}

N#Cc1ccc(COC(=O)CC(N)=O)cc1

5.028 eV higher:
{"atoms": ["N", "C", "C", "C", "C", "C", "C", "O", "C", "O", "C", "C", "N", "O", "C", "C", "H", "H", "H", "H", "H", "H", "H", "H", "H", "H"],
 "positions": [[-3.568, -3.865, -2.843], [-3.137, -3.003, -2.348], [-2.445, -1.957, -1.61], [-2.931, -1.542, -0.365], [-2.35, -0.498, 0.292], [-1.538, 0.443, -0.285], [-0.922, 1.588, 0.4], [-0.008, 1.184, 1.34], [1.315, 1.025, 0.829], [1.539, 1.209, -0.399], [2.169, 0.527, 1.943], [3.581, 0.85, 1.749], [4.12, 0.902, 0.5], [4.365, 0.737, 2.934], [-1.153, 0.14, -1.676], [-1.566, -0.991, -2.345], [-3.416, -2.263, 0.154], [-2.528, -0.232, 1.311], [-0.484, 2.26, -0.394], [-1.772, 1.962, 1.031], [1.831, -0.678, 2.021], [1.874, 0.932, 3.0], [4.949, 1.066, 0.479], [3.495, 1.076, -0.322], [-0.541, 0.607, -2.215], [-1.409, -1.156, -3.376]]}

Relaxed:
{"atoms": ["N", "C", "C", "C", "C", "C", "C", "O", "C", "O", "C", "C", "N", "O", "C", "C", "H", "H", "H", "H", "H", "H", "H", "H", "H", "H"],
 "positions": [[-3.444, -3.937, -2.878], [-3.023, -3.004, -2.337], [-2.505, -1.849, -1.661], [-2.873, -1.601, -0.336], [-2.373, -0.483, 0.312], [-1.506, 0.392, -0.345], [-0.963, 1.585, 0.383], [0.034, 1.192, 1.352], [1.258, 0.964, 0.859], [1.544, 1.125, -0.305], [2.172, 0.457, 1.941], [3.668, 0.727, 1.817], [4.159, 0.865, 0.567], [4.353, 0.751, 2.82], [-1.142, 0.134, -1.665], [-1.64, -0.98, -2.327], [-3.545, -2.279, 0.169], [-2.657, -0.284, 1.337], [-0.528, 2.304, -0.307], [-1.734, 2.064, 0.98], [2.047, -0.628, 1.968], [1.85, 0.832, 2.906], [5.135, 1.077, 0.477], [3.53, 0.963, -0.211], [-0.455, 0.799, -2.166], [-1.362, -1.184, -3.35]]}

C/N=C(/C)C(C)=O

Relaxed:
{"atoms": ["C", "N", "C", "C", "C", "C", "O", "H", "H", "H", "H", "H", "H", "H", "H", "H"],
 "positions": [[2.07, -0.463, -0.147], [1.081, 0.118, -1.04], [-0.151, 0.049, -0.736], [-1.196, 0.607, -1.651], [-0.689, -0.6, 0.526], [-0.67, 0.237, 1.775], [-1.142, -1.723, 0.489], [2.699, -1.133, -0.73], [1.662, -1.027, 0.696], [2.71, 0.334, 0.229], [-0.718, 1.038, -2.527], [-1.787, 1.373, -1.145], [-1.881, -0.185, -1.954], [0.35, 0.552, 1.996], [-1.083, -0.324, 2.608], [-1.255, 1.144, 1.61]]}

0.304 eV higher:
{"atoms": ["C", "N", "C", "C", "C", "C", "O", "H", "H", "H", "H", "H", "H", "H", "H", "H"],
 "positions": [[2.067, -0.47, -0.143], [1.024, 0.059, -1.035], [-0.188, 0.03, -0.747], [-1.189, 0.629, -1.647], [-0.668, -0.565, 0.525], [-0.654, 0.219, 1.773], [-1.133, -1.74, 0.463], [2.722, -1.12, -0.708], [1.669, -1.047, 0.689], [2.705, 0.32, 0.216], [-0.753, 1.048, -2.518], [-1.803, 1.371, -1.167], [-1.921, -0.182, -1.913], [0.334, 0.529, 2.017], [-1.123, -0.323, 2.62], [-1.216, 1.181, 1.623]]}

O=C(/C=C(\O)CCl)C[N+](=O)[O-]

Relaxed:
{"atoms": ["O", "C", "C", "C", "O", "C", "Cl", "C", "N", "O", "O", "H", "H", "H", "H", "H", "H"],
 "positions": [[1.304, 0.509, -1.657], [1.008, -0.082, -0.613], [-0.268, 0.036, 0.033], [-1.21, 0.853, -0.512], [-1.018, 1.551, -1.619], [-2.581, 1.1, 0.034], [-2.975, 0.146, 1.466], [2.089, -0.986, -0.042], [1.765, -1.457, 1.328], [1.188, -2.529, 1.431], [2.06, -0.715, 2.251], [-0.494, -0.504, 0.936], [-0.097, 1.343, -1.923], [-3.31, 0.874, -0.74], [-2.668, 2.153, 0.291], [2.189, -1.863, -0.674], [3.018, -0.429, 0.012]]}

1.459 eV higher:
{"atoms": ["O", "C", "C", "C", "O", "C", "Cl", "C", "N", "O", "O", "H", "H", "H", "H", "H", "H"],
 "positions": [[1.318, 0.554, -1.686], [1.045, -0.081, -0.614], [-0.179, 0.089, 0.055], [-1.157, 0.885, -0.566], [-1.07, 1.51, -1.562], [-2.539, 1.037, 0.015], [-2.987, 0.166, 1.46], [2.054, -0.957, -0.045], [1.814, -1.422, 1.343], [1.167, -2.625, 1.404], [2.035, -0.695, 2.27], [-0.444, -0.521, 0.93], [-0.151, 1.39, -1.84], [-3.284, 0.86, -0.75], [-2.633, 2.122, 0.262], [2.228, -1.846, -0.627], [3.051, -0.418, 0.032]]}